A distorted molecule: calculated positions (Å), relaxed positions (Å), forces (meV/Å, ±9) and work on the way back, half of force times distance (meV); atoms in the order of the SMILES, hydrogens last

CN(C)N[C@H](C(=O)O)[S@@](C)=O

atom x y z x0 y0 z0 Fx Fy Fz work
C1 -1.225 -2.456 0.134 -1.225 -2.456 0.134 -11 59 42 0
N2 -0.278 -1.585 -0.541 -0.278 -1.585 -0.541 30 136 -151 0
C3 0.947 -2.301 -0.869 0.947 -2.301 -0.869 7 -19 -20 0
N4 0.006 -0.482 0.316 0.006 -0.482 0.316 271 126 305 0
C5 0.349 0.690 -0.432 0.349 0.690 -0.432 -1985 -291 -1825 0
C6 1.387 1.548 0.024 1.529 1.442 0.187 7446 -8697 9856 1793
O7 2.236 0.915 1.005 2.236 0.915 1.005 -4474 2618 -4763 0
O8 1.722 2.677 -0.248 1.722 2.677 -0.248 -505 4809 -2550 0
S9 -1.138 1.759 -0.568 -1.138 1.759 -0.568 -956 -222 -118 0
C10 -1.264 2.210 1.163 -1.264 2.210 1.163 59 -14 -18 0
O11 -0.659 2.981 -1.300 -0.659 2.981 -1.300 387 50 36 0
H12 -2.131 -1.896 0.348 -2.131 -1.896 0.348 -2 -8 1 0
H13 -1.465 -3.287 -0.526 -1.465 -3.287 -0.526 2 -4 -8 0
H14 -0.823 -2.857 1.073 -0.823 -2.857 1.073 0 -3 -6 0
H15 1.643 -1.629 -1.368 1.643 -1.629 -1.368 19 4 17 0
H16 0.712 -3.119 -1.547 0.712 -3.119 -1.547 -6 6 8 0
H17 1.434 -2.710 0.027 1.434 -2.710 0.027 12 12 -1 0
H18 0.776 -0.688 0.954 0.776 -0.688 0.954 106 194 34 0
H19 0.588 0.473 -1.477 0.588 0.473 -1.477 -281 -178 -209 0
H20 0.946 2.970 -0.792 0.946 2.970 -0.792 -143 1420 -648 0
H21 -2.161 2.815 1.261 -2.161 2.815 1.261 -2 9 -32 0
H22 -0.387 2.786 1.454 -0.387 2.786 1.454 -2 -18 55 0
H23 -1.355 1.295 1.744 -1.355 1.295 1.744 29 10 -9 0

Sum of the work: 1793 meV. Energy above the relaxed shape: 2060 meV